Heats of reaction, computed (gas phase, 298.15 K, ±3 kJ/mol)

reaction	ΔH (kJ/mol)	ΔG (kJ/mol)	log10 K
C[Si](C)(C)c1ccoc1 + chlorine (ClCl) = C[Si](C)(CCl)c1ccoc1 + hydrogen chloride (Cl)	-107.7	-106.1	18.6
C[Si](C)(C)c1ccoc1 + chlorine (ClCl) = C[Si](C)(C)c1cocc1Cl + hydrogen chloride (Cl)	-115.5	-112.0	19.6
C[Si](C)(C)c1ccoc1 + nitric acid (O[N+](=O)[O-]) = C[Si](C)(C)c1coc([N+](=O)[O-])c1 + water (O)	-107.7	-101.7	17.8
C[Si](C)(C)c1ccoc1 + nitric acid (O[N+](=O)[O-]) = C[Si](C)(C)c1cocc1[N+](=O)[O-] + water (O)	-124.7	-116.0	20.3